## Isomers, calculated (isolated molecules, 298.15 K)

### C5H9NO4S (±0.9 kJ/mol)

isomer                            relative enthalpy (kJ/mol)
CC(=O)N[C@@H]1O[C@H]1S(C)(=O)=O   11.5
CC(=O)N[C@@H]1O[C@@H]1S(C)(=O)=O  0.0

### C13H23P (±3 kJ/mol)

isomer                                       relative enthalpy (kJ/mol)
C=C[C@@H](C[C@H](C=C)P(C)C)C1CCC1            146.1
C=C[C@@H]1C[C@@H](P(C)C)C[C@@]2(C)C[C@H]2C1  81.2
CP(C)[C@@H]1CC[C@@]23CC[C@@H]2CC[C@H]3C1     0.0

### C10H15NO (±0.9 kJ/mol)

isomer                         relative enthalpy (kJ/mol)
C=C[C@@H](N/C=C/C(C)=O)C(=C)C  18.5
C=C[C@@H](N/C=C\C(C)=O)C(=C)C  0.0

### C14H22BN3O4S (±4 kJ/mol)

isomer                                                 relative enthalpy (kJ/mol)
CC[C@@H]1CCC[C@@]1(/N=C(/c1nc(B(O)O)ns1)C(C)C)C(=O)O   13.4
CN(COC(=O)[C@@H]1CC[C@H]2CSCC[C@@H]21)c1nc[nH]c1B(O)O  0.0

### C11H13N (±2 kJ/mol)

isomer                     relative enthalpy (kJ/mol)
C#CC[C@@H](C=C)N/C=C\C#CC  422.8
C#C[C@@H](c1ccccc1)N(C)C   215.6
C=C(C)/C(C)=C/c1ccncc1     87.1
C=CCC(=N)Cc1ccccc1         77.2
CC[C@@H](C#N)Cc1ccccc1     0.0

### C6H10N2 (±0.8 kJ/mol)

isomer          relative enthalpy (kJ/mol)
CC#CC/C(N)=N\C  7.3
CC#CC/C(N)=N/C  0.0